**Bonds broken and formed (computed, isolated molecules, 298.15 K, bond dissociation enthalpies in kJ/mol, from a machine-learned potential, ±2 kJ/mol)**

N#CCCC(=O)Cl + chlorine, ClCl → O=C(Cl)Cl + N#CCCCl
Broken: C-C in N#CCCC(=O)Cl 361.6, Cl-Cl in chlorine, ClCl 242.0
Formed: C-Cl in O=C(Cl)Cl 320.1, C-Cl in N#CCCCl 351.6
ΔH = 603.6 - 671.7 = -68.1 kJ/mol